## Heats of reaction (computed, isolated molecules, 298.15 K, machine-learned potential, ±3 kJ/mol)

reaction,heat of reaction (kJ/mol),ΔG (kJ/mol)
CO + Cc1ccccc1F = OCc1ccccc1F + C,-15.5,-6.9
O=[N+]([O-])c1cccc(CO)c1F + O = OCc1ccccc1F + O[N+](=O)[O-],98.7,93.1
OC(Cl)c1ccccc1F + Cl = OCc1ccccc1F + ClCl,135.8,131.1
OCc1c(F)cccc1Cl + Cl = OCc1ccccc1F + ClCl,120.7,116.6
O=Cc1ccccc1S + [H][H] = OCc1ccccc1S,-61.1,-25.7
CO + Cc1ccccc1S = OCc1ccccc1S + C,-24.5,-13.7
O=[N+]([O-])c1cccc(CO)c1S + O = OCc1ccccc1S + O[N+](=O)[O-],106.9,101.1
OCc1cc(Cl)ccc1S + Cl = OCc1ccccc1S + ClCl,121.4,119.5
Oc1c(F)cccc1Cl + Cl = Oc1ccccc1F + ClCl,114.9,112.6
Oc1cccc(Cl)c1F + Cl = Oc1ccccc1F + ClCl,111.0,109.0
O=[N+]([O-])c1cccc(O)c1F + O = Oc1ccccc1F + O[N+](=O)[O-],96.2,90.8
O=[N+]([O-])c1cccc(F)c1O + O = Oc1ccccc1F + O[N+](=O)[O-],98.3,92.7
O=[N+]([O-])c1ccc(O)c(O)c1 + O = Oc1ccccc1O + O[N+](=O)[O-],131.5,125.7
O=[N+]([O-])c1cccc(O)c1O + O = Oc1ccccc1O + O[N+](=O)[O-],143.1,134.2
Oc1ccc(Cl)cc1O + Cl = Oc1ccccc1O + ClCl,120.3,118.6
Oc1cccc(Cl)c1O + Cl = Oc1ccccc1O + ClCl,128.6,125.5
O=[N+]([O-])c1cccc(Br)c1S + O = Sc1ccccc1Br + O[N+](=O)[O-],105.1,96.8
Sc1cc(Cl)ccc1Br + Cl = Sc1ccccc1Br + ClCl,119.5,117.4
O=[N+]([O-])c1ccc(S)c(Br)c1 + O = Sc1ccccc1Br + O[N+](=O)[O-],122.7,116.0
Sc1c(Cl)cccc1Br + Cl = Sc1ccccc1Br + ClCl,118.9,114.7
O=[N+]([O-])c1ccc(S)c(Cl)c1 + O = Sc1ccccc1Cl + O[N+](=O)[O-],122.7,116.3
Sc1cc(Cl)ccc1Cl + Cl = Sc1ccccc1Cl + ClCl,119.4,117.4
Sc1ccc(Cl)cc1Cl + Cl = Sc1ccccc1Cl + ClCl,118.5,116.9
O=[N+]([O-])c1cccc(Cl)c1S + O = Sc1ccccc1Cl + O[N+](=O)[O-],105.0,96.9